Conformers (calculated, isolated molecules, atoms numbered as in the SMILES, hydrogens last, from a machine-learned potential, ±0.004 eV)

C(=C/c1cc2ccccc2c2c1CCS2)/c1ccnnc1:

| conformer | shape | relative energy (eV) |
| --- | --- | --- |
| 1 | C1-C2-C3-C4 124°; C2-C1-C16-C17 -32° | 0.000 |
| 2 | C1-C2-C3-C4 122°; C2-C1-C16-C17 -33° | 0.004 |
| 3 | C1-C2-C3-C4 124°; C2-C1-C16-C17 150° | 0.025 |
| 4 | C1-C2-C3-C4 51°; C2-C1-C16-C17 35° | 0.025 |
| 5 | C1-C2-C3-C4 -47°; C2-C1-C16-C17 146° | 0.037 |

C=C[C@@H]1S[C@@]2(C)NCN[C@@]2(/C=N\O)C[C@@H]1N:

| conformer | shape | relative energy (eV) |
| --- | --- | --- |
| 1 | C1-C2-C3-S4 -119°; N9-C10-C11-N12 40°; C11-N12-O13-H29 -15°; C14-C15-N16-H33 55°; C2 on C3 axial; C6 on C5 axial; N7 on C5 equatorial; N9 on C10 axial; C11 on C10 equatorial; N16 on C15 equatorial; hydrogen bond O13-H···N9 1.77 Å | 0.000 |
| 2 | C1-C2-C3-S4 -117°; N9-C10-C11-N12 37°; C11-N12-O13-H29 -12°; C14-C15-N16-H33 -67°; C2 on C3 axial; C6 on C5 axial; N7 on C5 equatorial; N9 on C10 axial; C11 on C10 equatorial; N16 on C15 equatorial; hydrogen bond O13-H···N9 1.77 Å | 0.007 |
| 3 | C1-C2-C3-S4 -118°; N9-C10-C11-N12 51°; C11-N12-O13-H29 180°; C14-C15-N16-H33 172°; C2 on C3 axial; C6 on C5 axial; N7 on C5 equatorial; N9 on C10 axial; C11 on C10 equatorial; N16 on C15 equatorial; hydrogen bond N9-H···O13 2.08 Å | 0.070 |
| 4 | C1-C2-C3-S4 -124°; N9-C10-C11-N12 52°; C11-N12-O13-H29 -177°; C14-C15-N16-H33 47°; C2 on C3 equatorial; C6 on C5 equatorial; N7 on C5 axial; N9 on C10 equatorial; C11 on C10 axial; N16 on C15 axial; hydrogen bond N9-H···O13 2.24 Å | 0.078 |